## Enthalpies of homolysis of FC=C=CCF (calculated, gas phase, 298.15 K, ±0.018 eV)

bond	radicals formed	enthalpy of homolysis (eV)
C-H	F[C]=C=CCF + [H]	4.483
C-F	[F] + [CH]=C=CCF	4.226
C-F	[CH2]C=C=CF + [F]	4.221
C-H	FC=C=[C]CF + [H]	3.855
C-H	F[CH]C=C=CF + [H]	3.716
C-C	[CH]=C=CF + [CH2]F	3.434